Torsional profiles, calculated (gas phase, the rest relaxed at each angle, atoms numbered as in the SMILES, hydrogens last, from a machine-learned potential, ±0.1 kcal/mol)

C=C[C@@H]([SiH3])[S@@](C)=O

C1-C2-C3-Si4 angle (degrees): energy (kcal/mol)
0: 2.7
30: 3.4
60: 2.6
90: 0.9
120: 0.0
150: 1.0
180: 4.0
210: 3.5
240: 1.7
270: 1.0
300: 0.9
330: 1.6

Nc1ccc(/C=C/Br)cc1

C4-C5-C6-C7 angle (degrees): energy (kcal/mol)
0: 0.0
30: 0.3
60: 2.0
90: 3.4
120: 1.9
150: 0.3
180: 0.0
210: 0.3
240: 1.9
270: 3.4
300: 2.0
330: 0.3

N=CCC(F)F

N1-C2-C3-C4 angle (degrees): energy (kcal/mol)
0: 0.8
30: 0.8
60: 1.1
90: 0.5
120: 0.0
150: 0.6
180: 1.4
210: 0.6
240: 0.0
270: 0.5
300: 1.1
330: 0.8

N#CC/C=C/C[SiH3]

C2-C3-C4-C5 angle (degrees): energy (kcal/mol)
0: 0.0
30: 1.0
60: 2.5
90: 1.6
120: 0.7
150: 1.4
180: 2.5
210: 1.4
240: 0.7
270: 1.6
300: 2.5
330: 1.0